## Conformers (computed, gas phase, atoms numbered as in the SMILES, hydrogens last, ±0.1 kcal/mol)

### Cc1nc(C2CC2)c[nH]1

conformer	shape	energy above the lowest (kcal/mol)
1	N3-C4-C5-C6 -145°	0.00
2	N3-C4-C5-C6 43°	0.43

### N#C[C@@H]1CC[C@@H](C(F)(F)F)C1

conformer	shape	energy above the lowest (kcal/mol)
1	C5-C6-C7-F8 -65°	0.00
2	C5-C6-C7-F8 -61°	1.33

### NCN1CCO[C@@H](C(=O)O)C1

conformer	shape	energy above the lowest (kcal/mol)
1	H12-N1-C2-N3 -169°; N1-C2-N3-C4 67°; O6-C7-C8-O9 176°; C7-C8-O10-H21 1°; C2 on N3 equatorial; C8 on C7 equatorial; hydrogen bond O10-H···O6 1.89 Å	0.00
2	H12-N1-C2-N3 -72°; N1-C2-N3-C4 171°; O6-C7-C8-O9 178°; C7-C8-O10-H21 1°; C2 on N3 equatorial; C8 on C7 equatorial; hydrogen bond O10-H···O6 1.89 Å	0.59
3	H12-N1-C2-N3 -91°; N1-C2-N3-C4 -61°; O6-C7-C8-O9 176°; C7-C8-O10-H21 1°; C2 on N3 equatorial; C8 on C7 equatorial; hydrogen bond O10-H···O6 1.89 Å	0.77
4	H12-N1-C2-N3 49°; N1-C2-N3-C4 69°; O6-C7-C8-O9 141°; C7-C8-O10-H21 -179°; C2 on N3 equatorial; C8 on C7 equatorial	2.46
5	H12-N1-C2-N3 -71°; N1-C2-N3-C4 69°; O6-C7-C8-O9 8°; C7-C8-O10-H21 -179°; C2 on N3 equatorial; C8 on C7 equatorial	2.54